Conformers, computed (gas phase, atoms numbered as in the SMILES, hydrogens last, from a machine-learned potential, ±0.4 kJ/mol)

CC(=O)O[C@@H]1CCC[C@H](C)N1

conformer,shape,ΔE (kJ/mol)
1,C1-C2-O4-C5 180°; C2-O4-C5-C6 -169°; O4 on C5 equatorial; C10 on C9 equatorial; hydrogen bond N11-H···O3 2.30 Å,0.0
2,C1-C2-O4-C5 -178°; C2-O4-C5-C6 -83°; O4 on C5 axial; C10 on C9 axial,6.4
3,C1-C2-O4-C5 -180°; C2-O4-C5-C6 -82°; O4 on C5 equatorial; C10 on C9 equatorial,7.4
4,C1-C2-O4-C5 -180°; C2-O4-C5-C6 70°; O4 on C5 equatorial; C10 on C9 equatorial; hydrogen bond N11-H···O3 2.19 Å,12.6
5,C1-C2-O4-C5 177°; C2-O4-C5-C6 56°; O4 on C5 equatorial; C10 on C9 equatorial,24.3

CC(=O)O[C@@H]1CCC[C@@H](CN)N1

conformer,shape,ΔE (kJ/mol)
1,C1-C2-O4-C5 -179°; C2-O4-C5-C6 -83°; C8-C9-C10-N11 174°; C9-C10-N11-H26 150°; O4 on C5 axial; C10 on C9 equatorial,0.0
2,C1-C2-O4-C5 -180°; C2-O4-C5-C6 -83°; C8-C9-C10-N11 60°; C9-C10-N11-H26 -71°; O4 on C5 axial; C10 on C9 equatorial,1.1
3,C1-C2-O4-C5 -177°; C2-O4-C5-C6 -78°; C8-C9-C10-N11 -180°; C9-C10-N11-H26 71°,16.4
4,C1-C2-O4-C5 -180°; C2-O4-C5-C6 69°; C8-C9-C10-N11 -178°; C9-C10-N11-H26 69°; O4 on C5 equatorial; C10 on C9 axial; hydrogen bond N12-H···O3 2.17 Å,24.0
5,C1-C2-O4-C5 -179°; C2-O4-C5-C6 -85°; C8-C9-C10-N11 -65°; C9-C10-N11-H26 171°; O4 on C5 equatorial; C10 on C9 axial,24.8

CC(=O)O[C@@H]1CCC[C@H](Cc2ccccc2)N1

conformer,shape,ΔE (kJ/mol)
1,C1-C2-O4-C5 178°; C2-O4-C5-C6 -168°; C8-C9-C10-C11 178°; C9-C10-C11-C12 98°; O4 on C5 equatorial; C10 on C9 equatorial,0.0
2,C1-C2-O4-C5 180°; C2-O4-C5-C6 -169°; C8-C9-C10-C11 66°; C9-C10-C11-C12 77°; O4 on C5 equatorial; C10 on C9 equatorial; hydrogen bond N17-H···O3 2.28 Å,3.3
3,C1-C2-O4-C5 179°; C2-O4-C5-C6 -83°; C8-C9-C10-C11 178°; C9-C10-C11-C12 98°; O4 on C5 equatorial; C10 on C9 equatorial,5.6
4,C1-C2-O4-C5 180°; C2-O4-C5-C6 -84°; C8-C9-C10-C11 63°; C9-C10-C11-C12 73°; O4 on C5 equatorial; C10 on C9 equatorial,12.9
5,C1-C2-O4-C5 -179°; C2-O4-C5-C6 71°; C8-C9-C10-C11 -61°; C9-C10-C11-C12 95°; O4 on C5 equatorial; C10 on C9 equatorial; hydrogen bond N17-H···O3 2.18 Å,15.4

CC(=O)O[C@@H]1CCC[C@@H](N(C)C)N1

conformer,shape,ΔE (kJ/mol)
1,C1-C2-O4-C5 -180°; C2-O4-C5-C6 -84°; C8-C9-N10-C11 -170°; O4 on C5 axial; N10 on C9 equatorial,0.0
2,C1-C2-O4-C5 -178°; C2-O4-C5-C6 -82°; C8-C9-N10-C11 -173°,10.5
3,C1-C2-O4-C5 -178°; C2-O4-C5-C6 -172°; C8-C9-N10-C11 -171°,12.4
4,C1-C2-O4-C5 -179°; C2-O4-C5-C6 70°; C8-C9-N10-C11 -55°; hydrogen bond N13-H···O3 2.23 Å,15.2
5,C1-C2-O4-C5 -178°; C2-O4-C5-C6 -82°; C8-C9-N10-C11 -161°,15.4